**Effects of one substituent (computed, isolated molecules, 298.15 K, machine-learned potential, ±0.6 kcal/mol)**

Bond dissociation enthalpy:

| substituent | molecule | product | bond dissociation enthalpy (kcal/mol) |
| --- | --- | --- | --- |
| silyl | O=CN(C[SiH3])CC(F)(F)F | O=CN([CH]C(F)(F)F)C[SiH3] + [H] | 94.7 |
| H | CN(C=O)CC(F)(F)F | CN([CH]C(F)(F)F)C=O + [H] | 94.8 |
| carboxymethyl | O=CN(CCC(=O)O)CC(F)(F)F | O=CN([CH]C(F)(F)F)CCC(=O)O + [H] | 95.0 |
| hydroxymethyl | O=CN(CCO)CC(F)(F)F | O=CN([CH]C(F)(F)F)CCO + [H] | 95.7 |
| oxiranyl | O=CN(CC1CO1)CC(F)(F)F | O=CN([CH]C(F)(F)F)CC1CO1 + [H] | 96.1 |
| 4-cyanophenyl | N#Cc1ccc(CN(C=O)CC(F)(F)F)cc1 | N#Cc1ccc(CN([CH]C(F)(F)F)C=O)cc1 + [H] | 96.4 |
| 2-hydroxyethyl | O=CN(CCCO)CC(F)(F)F | O=CN([CH]C(F)(F)F)CCCO + [H] | 96.7 |
| hydroxy | O=CN(CO)CC(F)(F)F | O=CN([CH]C(F)(F)F)CO + [H] | 96.7 |

Deprotonation enthalpy:

| substituent | molecule | product | deprotonation enthalpy (kcal/mol) |
| --- | --- | --- | --- |
| acetyl | CC(=O)CC(O)COO | CC(=O)CC([O-])COO | 346.8 |
| methoxycarbonyl | COC(=O)CC(O)COO | COC(=O)CC([O-])COO | 349.5 |
| methylsulfonyl | CS(=O)(=O)CC(O)COO | CS(=O)(=O)CC([O-])COO | 351.3 |
| cyclopropyl | OOCC(O)CC1CC1 | [O-]C(COO)CC1CC1 | 352.6 |
| vinyl | C=CCC(O)COO | C=CCC([O-])COO | 353.4 |
| H | CC(O)COO | CC([O-])COO | 353.4 |
| benzyl | OOCC(O)CCc1ccccc1 | [O-]C(CCc1ccccc1)COO | 362.6 |
| aminomethyl | NCCC(O)COO | NCCC([O-])COO | 368.2 |